Distorted molecules: computed positions (Å) and forces (kcal/mol/Å, ±0.2); atoms in the order of the SMILES, hydrogens last

## COC(=O)/C=C/F

Energy above the relaxed shape: 31.8 kcal/mol

12
positions, forces
C 1.067 1.438 1.426 5.1 4.7 2.6
O 0.011 0.535 1.078 11.8 -8.1 -33.5
C 0.117 0.011 -0.153 114.7 37.3 -89.3
O 1.195 0.322 -1.069 -148.0 -41.9 127.7
C -1.003 -0.907 -0.423 16.4 9.6 -4.0
C -1.050 -1.514 -1.603 -0.9 -3.6 -6.7
F -2.033 -2.355 -1.913 1.6 2.0 1.8
H 2.025 0.925 1.392 -1.1 -0.4 -0.8
H 0.844 1.771 2.432 -0.7 -0.2 0.5
H 1.088 2.277 0.736 -0.6 -1.3 -0.5
H -1.756 -1.069 0.332 1.2 1.5 1.4
H -0.322 -1.382 -2.389 0.5 0.5 0.6

## C=C[C@@H](C#N)N=C=O

Energy above the relaxed shape: 5.1 kcal/mol

12
positions, forces
C -0.077 -0.202 -1.811 -23.4 -37.3 -25.7
C -0.022 -0.869 -0.662 8.0 31.8 -7.3
C 0.587 -0.263 0.556 35.2 -50.5 45.7
C 1.171 1.040 0.386 18.6 71.7 -20.0
N 1.590 2.122 0.184 -16.8 -49.5 10.9
N -0.322 -0.281 1.716 20.1 -3.2 -14.0
C -1.373 0.300 1.826 -39.9 9.7 6.0
O -2.430 0.756 2.054 20.0 -4.1 -3.0
H -0.557 -0.699 -2.690 12.9 14.0 19.2
H 0.320 0.773 -1.950 5.2 14.8 0.5
H -0.397 -1.850 -0.540 -8.2 -17.4 1.7
H 1.474 -0.928 0.900 -31.7 20.1 -14.0

## C=CC[C@@H](O)CC(=O)CBr

Energy above the relaxed shape: 79.1 kcal/mol

21
positions, forces
C -0.095 -0.941 3.348 92.0 -19.8 -107.2
C -0.583 -1.478 2.193 -96.7 44.0 109.9
C -0.085 -1.326 0.920 155.9 -104.6 -83.3
C -0.486 -0.266 0.034 -16.7 40.4 -74.4
O -0.103 1.039 0.490 -53.6 -9.7 110.4
C 0.236 -0.344 -1.427 -66.6 21.2 58.5
C -0.427 0.861 -2.142 257.6 2.6 61.3
O -1.386 0.812 -2.697 -212.4 -2.2 -100.5
C 0.595 2.128 -2.377 67.1 -123.3 113.9
Br 2.224 1.656 -3.449 -21.8 -0.6 12.5
H -0.671 -0.925 4.156 -44.2 2.5 79.6
H 1.026 -0.683 3.351 -44.8 -3.1 7.4
H -1.720 -1.657 2.234 37.3 -4.4 -0.6
H 1.163 -1.300 0.946 -66.3 5.2 4.6
H -0.185 -2.356 0.364 -4.8 40.8 14.0
H -1.591 -0.342 -0.206 20.0 8.0 10.8
H -0.509 1.078 1.555 42.1 -0.5 -102.4
H -0.077 -1.319 -1.830 14.4 12.6 -6.9
H 1.258 -0.101 -1.262 21.7 -12.9 -2.4
H 0.140 2.788 -2.898 -68.8 106.3 -76.3
H 0.995 2.456 -1.376 -11.2 -2.6 -28.9

## C=C(CO/C=C/N(C)C)N(C)C

Energy above the relaxed shape: 105.8 kcal/mol

30
positions, forces
C -2.757 0.243 -2.071 112.8 50.1 30.9
C -1.460 0.805 -1.578 -95.4 -51.8 -0.9
C -0.542 -0.063 -0.760 -28.2 -88.5 -154.8
O -0.818 -0.024 0.489 10.2 -8.7 160.6
C 0.030 -0.828 1.372 36.7 -24.7 -279.6
C 1.000 -1.628 0.768 -37.9 23.1 108.5
N 1.721 -2.443 1.634 96.4 -35.7 -7.3
C 3.230 -2.583 1.233 -107.2 159.3 -134.2
C 1.626 -2.320 3.101 87.1 55.3 -41.2
N -1.112 2.109 -1.546 -90.4 6.9 -141.0
C -2.079 3.022 -2.237 -43.5 -97.4 53.4
C -0.552 2.723 -0.508 68.2 -46.6 113.2
H -2.891 -0.808 -2.051 3.8 -17.4 3.0
H -3.391 0.788 -2.721 -11.8 13.8 -4.6
H 0.452 0.040 -1.148 28.6 18.4 13.3
H -0.758 -1.144 -1.209 5.6 32.1 18.3
H -0.090 -0.641 2.277 -27.8 34.4 177.8
H 1.252 -1.768 -0.237 -3.1 2.6 -29.3
H 3.669 -3.285 1.722 59.9 -105.8 64.8
H 3.781 -1.570 1.324 -18.5 -32.1 10.5
H 3.209 -2.665 0.038 5.8 -13.0 61.0
H 2.464 -2.911 3.592 -43.9 -0.9 -12.0
H 0.617 -2.415 3.246 -51.5 -20.2 39.2
H 1.952 -1.255 3.364 -15.7 -19.2 -0.9
H -1.684 3.929 -2.225 40.4 90.4 -14.2
H -2.353 2.595 -3.150 2.8 -3.9 -39.6
H -3.072 3.095 -1.706 19.9 -5.8 3.1
H -0.011 3.577 -0.833 -7.2 32.5 6.8
H 0.335 2.026 -0.210 -33.6 29.3 7.9
H -1.338 2.719 0.337 37.1 23.6 -12.5

## O=CN(CCl)Cc1ccc(C(F)(F)F)cc1

Energy above the relaxed shape: 8.7 kcal/mol

25
positions, forces
O -0.276 2.024 -3.507 63.4 -5.0 -54.0
C -1.103 2.043 -2.681 -57.4 8.5 39.7
N -1.399 1.047 -1.806 22.6 -22.0 12.4
C -2.468 1.135 -0.918 -13.3 -1.2 18.5
Cl -3.912 0.152 -1.438 0.1 0.7 -2.4
C -0.631 -0.196 -1.818 16.1 -6.3 -28.8
C 0.166 -0.489 -0.572 -30.9 15.1 10.6
C 1.149 0.428 -0.178 -13.0 -21.9 -29.8
C 1.842 0.185 0.948 32.3 12.5 69.2
C 1.501 -0.852 1.842 -27.9 -20.9 -39.3
C 2.228 -1.013 3.108 22.4 -16.1 13.8
F 2.001 -0.009 3.933 -4.5 14.9 12.6
F 1.863 -2.142 3.764 10.8 11.8 -10.1
F 3.579 -1.034 2.925 -18.5 -7.3 1.7
C 0.464 -1.741 1.499 4.2 25.9 -13.3
C -0.236 -1.506 0.295 20.1 -6.2 2.7
H -1.769 2.888 -2.546 -9.4 11.9 3.6
H -2.826 2.158 -0.824 1.7 -1.9 -0.4
H -2.227 0.711 0.066 1.2 6.5 -8.3
H -1.316 -1.004 -2.045 -3.8 -6.0 2.8
H 0.064 -0.139 -2.688 -12.3 3.7 13.1
H 1.387 1.226 -0.846 4.7 11.6 -4.2
H 2.622 0.869 1.333 -9.2 -8.1 -14.9
H 0.167 -2.550 2.140 1.2 -1.9 4.2
H -1.034 -2.176 0.000 -0.5 1.6 0.8

## COC(C)(CSC)OC

Energy above the relaxed shape: 23.7 kcal/mol

23
positions, forces
C 1.492 1.198 1.124 -0.4 0.0 0.3
O 0.398 0.802 0.314 -0.3 -1.0 0.4
C 0.217 -0.592 0.190 -8.4 -5.8 22.3
C 0.101 -1.297 1.525 -2.1 1.5 1.4
C -1.030 -0.764 -0.676 -1.5 0.7 0.8
S -2.597 -0.270 0.068 0.3 0.2 0.3
C -2.577 1.503 -0.250 0.2 -0.3 -0.2
O 1.339 -1.189 -0.436 -36.5 12.5 15.3
C 1.454 -0.636 -1.688 170.5 -62.6 -27.7
H 2.399 0.656 0.855 0.4 -0.1 -0.1
H 1.638 2.259 0.942 0.1 0.0 0.1
H 1.280 1.044 2.183 0.1 0.0 -0.1
H -0.185 -2.333 1.361 -0.1 -0.4 -0.1
H -0.656 -0.815 2.139 0.2 -0.4 0.7
H 1.060 -1.289 2.037 0.1 0.2 0.0
H -1.127 -1.822 -0.917 -0.1 -0.6 -0.3
H -0.910 -0.209 -1.606 -1.3 -0.3 0.8
H -3.538 1.887 0.085 -0.1 0.0 0.1
H -2.472 1.692 -1.317 -0.1 0.1 0.1
H -1.771 1.987 0.293 0.0 0.0 0.0
H 1.602 0.389 -1.765 -14.9 43.7 3.4
H 2.678 -1.015 -1.930 -69.5 25.4 4.9
H 1.003 -1.121 -2.492 -36.8 -12.7 -22.6

## CC(=O)N[C@@H]1C[C@@H]1/C=C\[N+](=O)[O-]

Energy above the relaxed shape: 8.9 kcal/mol

22
positions, forces
C -0.189 0.861 3.322 43.5 -30.0 0.0
C -0.393 0.061 2.059 -91.7 -6.7 -7.1
O -1.567 -0.158 1.638 62.9 11.0 17.5
N 0.677 -0.428 1.419 27.4 0.0 3.3
C 0.553 -1.347 0.329 8.4 5.9 14.8
C 1.607 -1.242 -0.733 -27.0 -55.9 -11.5
C 0.193 -0.837 -1.016 -24.6 32.8 -19.9
C -0.108 0.625 -1.210 3.4 -27.9 7.3
C -0.759 1.235 -2.211 18.1 48.3 49.1
N -1.290 0.626 -3.343 -9.5 -10.3 -21.3
O -1.038 -0.536 -3.585 7.5 -24.5 -1.3
O -1.991 1.323 -4.049 -14.0 16.7 -12.3
H -0.925 1.599 3.423 -19.8 24.5 -1.8
H 0.835 1.258 3.366 -8.5 5.9 -0.8
H -0.263 0.204 4.193 -3.5 -3.0 -4.6
H 1.582 -0.336 1.874 -9.5 -1.7 -6.7
H 0.125 -2.299 0.609 2.8 -2.0 -3.7
H 2.281 -0.470 -0.665 34.4 35.7 7.2
H 1.964 -2.152 -1.226 -3.0 10.5 7.8
H -0.417 -1.492 -1.607 2.3 -3.7 -3.2
H 0.222 1.246 -0.379 -2.4 2.6 -7.2
H -0.953 2.331 -2.160 3.1 -28.2 -5.6

## C[S@@](=O)[C@H](F)COc1ccccc1

Energy above the relaxed shape: 103.6 kcal/mol

24
positions, forces
C 1.457 0.032 -3.634 -45.7 1.3 -31.5
S 1.564 1.059 -2.201 222.8 -68.6 -52.8
O 0.450 1.818 -2.074 -190.9 114.7 27.2
C 1.527 -0.202 -1.000 -31.3 -8.7 42.3
F 2.568 -1.117 -1.128 -16.2 18.7 1.6
C 0.161 -0.889 -1.112 233.1 -182.1 133.8
O -0.131 -1.524 0.150 -26.2 43.2 2.4
C -0.643 -0.613 1.053 22.7 -71.2 53.9
C -0.785 0.740 0.907 -6.7 -7.2 -121.1
C -1.339 1.343 1.926 -87.2 155.9 112.8
C -1.730 0.906 3.336 62.4 33.0 -176.9
C -1.410 -0.339 3.462 22.0 -106.9 -16.3
C -0.899 -1.101 2.323 -6.2 -86.8 54.8
H 1.615 0.741 -4.514 -0.1 -25.3 25.6
H 2.285 -0.699 -3.515 -19.9 3.3 -11.6
H 0.324 -0.358 -3.737 62.9 8.4 5.0
H 1.575 0.357 -0.017 7.6 -19.1 -20.8
H -0.511 -0.429 -1.489 -195.5 137.4 -103.3
H 0.416 -1.797 -1.614 -4.2 -6.1 -30.5
H -0.815 1.131 -0.205 9.3 0.0 62.0
H -1.673 2.457 1.783 19.7 -46.1 -1.5
H -2.082 1.546 4.008 -33.8 57.1 57.6
H -1.623 -0.803 4.397 4.5 -21.3 9.1
H -0.776 -2.305 2.559 -3.0 76.5 -21.5